Molecules relaxed and distorted: calculated positions (nm); atoms in the order of the SMILES, hydrogens last

## CBCB(O)O

Relaxed:
atom	x (nm)	y (nm)	z (nm)
C1	-0.1636	-0.1130	0.0618
B2	-0.0243	-0.1082	-0.0081
C3	0.0184	0.0085	-0.1018
B4	0.0945	0.1127	-0.0106
O5	0.0247	0.2158	0.0441
O6	0.2276	0.1031	0.0198
H7	-0.2244	-0.1841	0.0043
H8	-0.1597	-0.1531	0.1630
H9	-0.2167	-0.0179	0.0619
H10	0.0540	-0.1967	0.0125
H11	0.0865	-0.0251	-0.1802
H12	-0.0675	0.0595	-0.1454
H13	0.0806	0.2712	0.0991
H14	0.2698	0.0270	-0.0201

20.6 kJ/mol higher:
atom	x (nm)	y (nm)	z (nm)
C1	-0.1614	-0.1136	0.0580
B2	-0.0231	-0.1106	-0.0069
C3	0.0203	0.0073	-0.1026
B4	0.0974	0.1105	-0.0094
O5	0.0268	0.2186	0.0426
O6	0.2262	0.1016	0.0165
H7	-0.2263	-0.1843	0.0046
H8	-0.1611	-0.1531	0.1637
H9	-0.2167	-0.0198	0.0578
H10	0.0544	-0.1992	0.0140
H11	0.0859	-0.0237	-0.1780
H12	-0.0692	0.0603	-0.1479
H13	0.0819	0.2708	0.0976
H14	0.2694	0.0270	-0.0238

## C#CCC/C(O)=C/S

223.5 kJ/mol higher:
atom	x (nm)	y (nm)	z (nm)
C1	0.2282	-0.0932	0.2932
C2	0.1824	-0.0433	0.2057
C3	0.1208	0.0336	0.0899
C4	0.0065	-0.0573	0.0229
C5	-0.0471	0.0057	-0.0910
O6	0.0398	0.0398	-0.1861
C7	-0.1782	0.0263	-0.0960
S8	-0.2416	0.1361	-0.2331
H9	0.2586	-0.1305	0.3817
H10	0.1993	0.0617	0.0240
H11	0.0652	0.1146	0.1341
H12	0.0556	-0.1509	0.0000
H13	-0.0684	-0.0857	0.0917
H14	-0.0242	0.0905	-0.2517
H15	-0.2552	0.0161	-0.0314
H16	-0.3072	0.0152	-0.3235

Relaxed:
atom	x (nm)	y (nm)	z (nm)
C1	0.2194	-0.0914	0.3007
C2	0.1725	-0.0331	0.2061
C3	0.1122	0.0333	0.0909
C4	0.0082	-0.0566	0.0229
C5	-0.0545	0.0108	-0.0945
O6	0.0352	0.0417	-0.1905
C7	-0.1857	0.0381	-0.1038
S8	-0.2492	0.1263	-0.2427
H9	0.2615	-0.1419	0.3840
H10	0.1896	0.0600	0.0191
H11	0.0648	0.1261	0.1231
H12	0.0570	-0.1480	-0.0110
H13	-0.0693	-0.0844	0.0941
H14	-0.0134	0.0853	-0.2622
H15	-0.2524	0.0119	-0.0234
H16	-0.2956	0.0217	-0.3126

## C[C@H](N)C(=O)NCCl

914.1 kJ/mol higher:
atom	x (nm)	y (nm)	z (nm)
C1	-0.0572	-0.0858	-0.1658
C2	-0.0878	0.0277	-0.0868
N3	0.0427	0.1241	-0.1066
C4	-0.0809	-0.0512	0.0447
O5	-0.1433	-0.0770	0.1182
N6	0.0709	-0.0045	0.1053
C7	0.1053	-0.0141	0.2328
Cl8	0.0701	0.1183	0.3522
H9	0.0470	-0.1340	-0.2068
H10	-0.1033	-0.1810	-0.1500
H11	-0.0629	-0.0645	-0.2925
H12	-0.1931	0.0496	-0.0911
H13	-0.0196	0.2255	-0.0927
H14	0.0310	0.1514	-0.2280
H15	0.1254	0.0542	0.0587
H16	0.0408	-0.1100	0.2713
H17	0.1909	-0.0556	0.2646

Relaxed:
atom	x (nm)	y (nm)	z (nm)
C1	-0.0518	-0.0935	-0.1838
C2	-0.0742	0.0251	-0.0911
N3	0.0199	0.1320	-0.1241
C4	-0.0550	-0.0224	0.0526
O5	-0.1417	-0.0834	0.1118
N6	0.0684	0.0033	0.1045
C7	0.0994	-0.0273	0.2388
Cl8	0.0693	0.1119	0.3504
H9	0.0520	-0.1263	-0.1784
H10	-0.1166	-0.1761	-0.1553
H11	-0.0742	-0.0657	-0.2868
H12	-0.1788	0.0559	-0.0976
H13	-0.0130	0.2211	-0.0895
H14	0.0290	0.1406	-0.2244
H15	0.1276	0.0639	0.0498
H16	0.0355	-0.1078	0.2729
H17	0.2043	-0.0514	0.2501

## C=CC/C=N/C(=O)CC(=O)OC

Relaxed:
atom	x (nm)	y (nm)	z (nm)
C1	-0.2159	0.3500	0.1970
C2	-0.2398	0.2471	0.1160
C3	-0.1713	0.1138	0.1264
C4	-0.0886	0.0879	0.0045
N5	-0.1142	-0.0087	-0.0740
C6	-0.0354	-0.0220	-0.1897
O7	-0.0358	0.0581	-0.2798
C8	0.0421	-0.1516	-0.1948
C9	0.1519	-0.1524	-0.0915
O10	0.1903	-0.0557	-0.0309
O11	0.2036	-0.2750	-0.0769
C12	0.3124	-0.2827	0.0161
H13	-0.1445	0.3423	0.2780
H14	-0.2672	0.4441	0.1849
H15	-0.3116	0.2577	0.0354
H16	-0.1062	0.1135	0.2141
H17	-0.2439	0.0332	0.1362
H18	-0.0056	0.1561	-0.0151
H19	0.0872	-0.1620	-0.2934
H20	-0.0240	-0.2363	-0.1776
H21	0.2797	-0.2514	0.1148
H22	0.3427	-0.3867	0.0166
H23	0.3941	-0.2189	-0.0165

135.6 kJ/mol higher:
atom	x (nm)	y (nm)	z (nm)
C1	-0.2177	0.3407	0.2036
C2	-0.2379	0.2425	0.1163
C3	-0.1673	0.1135	0.1241
C4	-0.0821	0.0928	0.0053
N5	-0.1159	-0.0099	-0.0732
C6	-0.0353	-0.0214	-0.1885
O7	-0.0392	0.0605	-0.2754
C8	0.0381	-0.1529	-0.1995
C9	0.1490	-0.1495	-0.0857
O10	0.1845	-0.0587	-0.0349
O11	0.2032	-0.2806	-0.0762
C12	0.3070	-0.2843	0.0175
H13	-0.1422	0.3405	0.2815
H14	-0.2648	0.4469	0.1884
H15	-0.3126	0.2518	0.0344
H16	-0.1065	0.1272	0.2160
H17	-0.2423	0.0238	0.1347
H18	-0.0021	0.1570	-0.0166
H19	0.0870	-0.1591	-0.2928
H20	-0.0294	-0.2352	-0.1727
H21	0.2777	-0.2586	0.1221
H22	0.3427	-0.3853	0.0195
H23	0.3924	-0.2191	-0.0174

## O=C(F)CCC(=O)Oc1ccccc1

Relaxed:
atom	x (nm)	y (nm)	z (nm)
O1	0.2158	0.2249	0.1617
C2	0.1658	0.2027	0.2666
F3	0.1492	0.3010	0.3572
C4	0.1161	0.0720	0.3201
C5	0.1221	-0.0368	0.2149
C6	0.0247	-0.0096	0.1033
O7	-0.0638	0.0712	0.1071
O8	0.0494	-0.0915	-0.0015
C9	-0.0307	-0.0752	-0.1148
C10	-0.1153	-0.1789	-0.1499
C11	-0.1907	-0.1676	-0.2663
C12	-0.1808	-0.0536	-0.3450
C13	-0.0952	0.0496	-0.3077
C14	-0.0191	0.0393	-0.1919
H15	0.1774	0.0468	0.4067
H16	0.0144	0.0874	0.3558
H17	0.2218	-0.0458	0.1724
H18	0.0967	-0.1335	0.2584
H19	-0.1212	-0.2666	-0.0871
H20	-0.2571	-0.2478	-0.2949
H21	-0.2396	-0.0450	-0.4353
H22	-0.0874	0.1385	-0.3687
H23	0.0477	0.1184	-0.1610

195.3 kJ/mol higher:
atom	x (nm)	y (nm)	z (nm)
O1	0.2158	0.2249	0.1617
C2	0.1658	0.2027	0.2666
F3	0.1492	0.3010	0.3572
C4	0.1161	0.0720	0.3201
C5	0.1221	-0.0368	0.2149
C6	0.0247	-0.0096	0.1033
O7	-0.0638	0.0712	0.1071
O8	0.0494	-0.0915	-0.0015
C9	-0.0139	-0.0545	-0.1077
C10	-0.1153	-0.1789	-0.1499
C11	-0.1907	-0.1676	-0.2663
C12	-0.1808	-0.0536	-0.3450
C13	-0.0952	0.0496	-0.3077
C14	-0.0191	0.0393	-0.1919
H15	0.1774	0.0468	0.4067
H16	0.0144	0.0874	0.3558
H17	0.2218	-0.0458	0.1724
H18	0.0967	-0.1335	0.2584
H19	-0.1212	-0.2666	-0.0871
H20	-0.2571	-0.2478	-0.2949
H21	-0.2396	-0.0450	-0.4353
H22	-0.0874	0.1385	-0.3687
H23	0.0477	0.1184	-0.1610

## NCCC(=O)OO[N+](=O)[O-]

Relaxed:
atom	x (nm)	y (nm)	z (nm)
N1	0.0966	0.1940	0.1352
C2	0.1665	0.0876	0.0640
C3	0.0877	0.0474	-0.0595
C4	-0.0447	-0.0122	-0.0218
O5	-0.0839	-0.0434	0.0861
O6	-0.1192	-0.0298	-0.1380
O7	-0.2457	-0.0831	-0.1081
N8	-0.2322	-0.2304	-0.0910
O9	-0.3388	-0.2778	-0.0683
O10	-0.1232	-0.2761	-0.1025
H11	0.0192	0.1551	0.1873
H12	0.1582	0.2379	0.2022
H13	0.1850	-0.0013	0.1250
H14	0.2631	0.1257	0.0313
H15	0.0700	0.1337	-0.1235
H16	0.1413	-0.0273	-0.1182

25.9 kJ/mol higher:
atom	x (nm)	y (nm)	z (nm)
N1	0.0966	0.1940	0.1352
C2	0.1665	0.0876	0.0640
C3	0.0877	0.0474	-0.0595
C4	-0.0447	-0.0122	-0.0218
O5	-0.0839	-0.0434	0.0861
O6	-0.1192	-0.0298	-0.1380
O7	-0.2583	-0.0884	-0.1050
N8	-0.2322	-0.2304	-0.0910
O9	-0.3388	-0.2778	-0.0683
O10	-0.1232	-0.2761	-0.1025
H11	0.0192	0.1551	0.1873
H12	0.1582	0.2379	0.2022
H13	0.1850	-0.0013	0.1250
H14	0.2631	0.1257	0.0313
H15	0.0700	0.1337	-0.1235
H16	0.1413	-0.0273	-0.1182